# Reaction enthalpies from bond strengths, computed (gas phase, 298.15 K, bond dissociation enthalpies in kJ/mol, machine-learned potential, ±2 kJ/mol)

CC(=O)NC=C[N+](=O)[O-] + ClCl (chlorine) -> O=C(CCl)NC=C[N+](=O)[O-] + Cl (hydrogen chloride): ΔH -103 kJ/mol
  broken: C-H in CC(=O)NC=C[N+](=O)[O-] 409, Cl-Cl in ClCl (chlorine) 242
  formed: C-Cl in O=C(CCl)NC=C[N+](=O)[O-] 323, H-Cl in Cl (hydrogen chloride) 431

CC(=O)NC1CCO1 + Cl (hydrogen chloride) -> CCl (chloromethane) + O=CNC1CCO1: ΔH 57 kJ/mol
  broken: C-C in CC(=O)NC1CCO1 370, Cl-H in Cl (hydrogen chloride) 431
  formed: C-Cl in CCl (chloromethane) 350, C-H in O=CNC1CCO1 394